Computed reaction enthalpies from bond strengths (isolated molecules, 298.15 K, bond dissociation enthalpies in kJ/mol, from a machine-learned potential, ±2 kJ/mol):

OC(F)CCc1ccccc1 + ClCl -> Cl + OC(F)CCc1ccccc1Cl; broken H-C in OC(F)CCc1ccccc1 472, Cl-Cl in ClCl 242; formed H-Cl in Cl 431, C-Cl in OC(F)CCc1ccccc1Cl 408; ΔH 714 - 839 = -125 kJ/mol